# Reaction enthalpies from bond strengths, calculated (isolated molecules, 298.15 K, bond dissociation enthalpies in kJ/mol, machine-learned potential, ±3 kJ/mol)

CC(=O)Oc1ccc(-c2ccc(Cl)cc2)s1 + hydrogen bromide, Br → CC(=O)OBr + 2-(4-chlorophenyl)thiophene, Clc1ccc(-c2cccs2)cc1; broken O-C in CC(=O)Oc1ccc(-c2ccc(Cl)cc2)s1 417, Br-H in hydrogen bromide, Br 365; formed O-Br in CC(=O)OBr 178, C-H in 2-(4-chlorophenyl)thiophene, Clc1ccc(-c2cccs2)cc1 491; ΔH 782 - 669 = 113 kJ/mol

CC(C)N1CCC(C(C)(C)C)CC1 + bromine, BrBr → CC(C)Br + CC(C)(C)C1CCN(Br)CC1; broken C-N in CC(C)N1CCC(C(C)(C)C)CC1 329, Br-Br in bromine, BrBr 192; formed C-Br in CC(C)Br 298, N-Br in CC(C)(C)C1CCN(Br)CC1 206; ΔH 521 - 504 = 17 kJ/mol